Calculated forces (±0.009 eV/Å), one bond to hydrogen stretched or pressed. Atoms in the order of the SMILES, hydrogens last

molecule,bond,relaxed length (Å),length (Å),"force on H, away from its neighbour (eV/Å)",energy above the relaxed shape (eV)
N#CC#CC[SiH3],C5–H7,1.092,1.419,-4.392,0.980
NCCNC(=O)CC=O,C7–H17,1.088,1.414,-4.557,1.003